**Electron affinities of radicals (calculated, isolated molecules, 298.15 K, ±0.6 kcal/mol)**

radical	anion	electron affinity (kcal/mol)
N#C[CH]OCBr	N#C[CH-]OCBr	42.5
O=C([CH]OC(F)(F)F)C1CCCS1	O=C([CH-]OC(F)(F)F)C1CCCS1	55.4
O=C(COC(F)(F)F)[C]1CCCS1	O=C(COC(F)(F)F)[C-]1CCCS1	44.0
[CH2]C(=O)Oc1cccc(C=CCC(N)=O)c1	[CH2-]C(=O)Oc1cccc(C=CCC(N)=O)c1	64.8
CC(=O)Oc1cccc(C=C[CH]C(N)=O)c1	CC(=O)Oc1cccc(C=C[CH-]C(N)=O)c1	46.2
CC(=O)Oc1cccc(C=CCC([NH])=O)c1	CC(=O)Oc1cccc(C=CCC([NH-])=O)c1	72.1
[O]C(=O)C1NC1CF	O=C([O-])C1NC1CF	91.6
O=C(O)[C]1NC1CF	O=C(O)[C-]1NC1CF	46.9
CC(CCF)OC(=O)[CH]c1ccco1	CC(CCF)OC(=O)[CH-]c1ccco1	43.3
[CH2]S(=O)(=O)CC=CC(=O)CC(F)(F)F	[CH2-]S(=O)(=O)CC=CC(=O)CC(F)(F)F	64.3
CS(=O)(=O)[CH]C=CC(=O)CC(F)(F)F	CS(=O)(=O)[CH-]C=CC(=O)CC(F)(F)F	72.4
CS(=O)(=O)CC=CC(=O)[CH]C(F)(F)F	CS(=O)(=O)CC=CC(=O)[CH-]C(F)(F)F	79.7